Computed geometry and vibrations (isolated molecules, Å, at the energy minimum)

Cc1cc(CCCN2CCCS2)ccn1, C12H18N2S:

Harmonic vibrations (cm^-1): 23, 28, 38, 51, 72, 93, 106, 198, 208, 225, 288, 297, 355, 379, 410, 442, 455, 511, 532, 557, 559, 626, 635, 712, 751, 755, 802, 849, 860, 888, 893, 909, 933, 939, 982, 986, 1004, 1020, 1026, 1048, 1062, 1064, 1084, 1091, 1130, 1158, 1181, 1188, 1196, 1218, 1242, 1267, 1274, 1296, 1299, 1313, 1328, 1345, 1364, 1375, 1387, 1412, 1418, 1444, 1485, 1486, 1486, 1491, 1494, 1498, 1499, 1512, 1520, 1610, 1652, 2951, 2964, 3036, 3046, 3052, 3059, 3064, 3076, 3079, 3082, 3107, 3117, 3119, 3133, 3137, 3163, 3182, 3184
Zero-point energy: 178.5 kcal/mol
Entropy at 298.15 K (vibrations below 60 cm^-1 counted as 60): 519.1 J/(mol K)
Rotational constants (GHz): 0.993, 0.308, 0.254

33
Cc1cc(CCCN2CCCS2)ccn1 C12H18N2S
H -0.220 0.906 -2.155
H -1.451 -0.161 0.497
H 0.025 4.703 -0.316
H 1.162 -0.603 2.993
H -4.002 -2.425 -0.194
C 0.830 -0.342 1.987
H 1.189 -3.064 2.209
H -3.306 -0.917 -0.809
C -0.021 -1.451 1.439
C -0.321 3.037 -1.693
S 1.478 2.868 0.273
C -1.157 -1.187 0.680
C 1.719 0.291 -0.318
H 2.640 0.524 -0.872
C -1.903 -2.236 0.148
H -1.269 2.893 -1.177
H 1.300 1.802 -2.408
H 2.703 -0.958 1.097
C -0.483 -3.772 1.065
H 1.236 -0.558 -0.806
H 2.648 0.729 1.571
N 0.769 1.397 -0.393
C 2.063 -0.074 1.117
H -3.027 -2.452 -1.652
N -1.572 -3.521 0.336
H 1.311 4.463 -1.512
H -0.239 -4.818 1.203
H 0.239 0.570 2.058
C 0.408 1.712 -1.770
C -3.131 -1.983 -0.675
H -0.520 3.456 -2.678
C 0.585 3.960 -0.877
C 0.317 -2.788 1.630

C=C[C@@H]1C[C@](F)(Oc2nn[nH]n2)S[C@@](C)(Br)CN1, C9H13BrFN5OS:

Harmonic vibrations (cm^-1): 25, 39, 49, 65, 71, 107, 147, 171, 182, 190, 227, 252, 259, 269, 299, 303, 333, 341, 371, 392, 423, 450, 459, 487, 579, 587, 606, 648, 664, 704, 706, 736, 748, 773, 809, 876, 919, 940, 948, 981, 997, 1024, 1029, 1033, 1056, 1087, 1092, 1111, 1120, 1139, 1158, 1199, 1205, 1207, 1219, 1269, 1273, 1311, 1322, 1344, 1367, 1374, 1389, 1404, 1422, 1460, 1468, 1487, 1491, 1495, 1498, 1506, 1552, 1692, 2960, 3041, 3046, 3054, 3099, 3126, 3130, 3132, 3153, 3163, 3246, 3551, 3662
Zero-point energy: 147.7 kcal/mol
Entropy at 298.15 K (vibrations below 60 cm^-1 counted as 60): 566.0 J/(mol K)
Rotational constants (GHz): 0.364, 0.267, 0.178

31
C=C[C@@H]1C[C@](F)(Oc2nn[nH]n2)S[C@@](C)(Br)CN1 C9H13BrFN5OS
N -4.274 -1.070 2.663
C -2.410 -0.346 2.348
H 1.642 1.854 0.249
C 1.834 0.775 0.161
C -0.839 -0.016 -1.819
H -0.569 -0.662 -3.848
N 1.539 0.317 -1.191
C 4.128 -0.236 -0.143
H 1.228 -0.988 1.241
S -1.218 -0.869 -0.274
H 0.072 1.848 -1.243
H 3.835 -0.786 -1.026
N -3.235 0.720 2.339
C -0.646 -1.109 -2.858
C 0.358 0.938 -1.772
H 1.206 0.504 2.194
Br -2.372 1.094 -2.390
H 2.339 0.518 -1.774
H 0.270 -1.649 -2.621
O -1.068 -0.279 2.248
F -0.874 1.493 0.858
H -5.048 -1.690 2.833
H 3.606 1.047 1.420
N -3.027 -1.497 2.555
H 0.559 1.215 -2.808
C 3.274 0.541 0.521
H 5.145 -0.352 0.199
C 0.980 0.071 1.217
H -1.483 -1.805 -2.855
N -4.434 0.232 2.536
C -0.521 0.186 1.039

C=C[C@@H]1C[C@](F)(Oc2nn[nH]n2)S[C@](C)(Br)CN1, C9H13BrFN5OS:

Harmonic vibrations (cm^-1): 20, 40, 50, 59, 70, 95, 137, 166, 184, 195, 229, 238, 254, 272, 290, 315, 326, 342, 354, 396, 404, 437, 455, 516, 535, 562, 581, 634, 665, 682, 691, 713, 732, 755, 796, 882, 915, 940, 943, 978, 1001, 1013, 1029, 1051, 1074, 1077, 1092, 1111, 1141, 1149, 1180, 1182, 1191, 1200, 1210, 1251, 1272, 1280, 1317, 1330, 1360, 1372, 1382, 1401, 1416, 1466, 1471, 1485, 1493, 1497, 1500, 1511, 1559, 1699, 3037, 3041, 3051, 3061, 3100, 3110, 3122, 3138, 3146, 3147, 3238, 3533, 3662
Zero-point energy: 147.2 kcal/mol
Entropy at 298.15 K (vibrations below 60 cm^-1 counted as 60): 571.1 J/(mol K)
Rotational constants (GHz): 0.359, 0.248, 0.166

31
C=C[C@@H]1C[C@](F)(Oc2nn[nH]n2)S[C@](C)(Br)CN1 C9H13BrFN5OS
H 2.237 -1.075 2.929
H -1.479 1.538 1.081
H 0.142 0.505 2.108
H -1.783 -0.249 -1.371
H -3.910 -0.113 0.219
N 2.129 -0.370 -3.685
C 0.198 0.273 -0.858
H -0.291 -0.862 3.119
C 0.786 -1.390 1.380
C -1.289 0.541 -0.804
C 1.859 0.221 -2.534
H -5.093 1.984 0.588
O 0.585 0.483 -2.189
H -1.469 1.487 -1.318
F 0.852 1.169 -0.053
S 0.642 -1.448 -0.430
C -0.256 -0.509 2.086
H 2.448 -0.062 1.480
C -3.365 0.784 0.497
H 4.023 -0.748 -4.372
H -3.496 2.829 0.977
N 3.972 0.170 -2.554
N -1.586 -0.461 1.533
H -1.881 -1.360 1.174
H 2.909 -1.769 1.441
N 2.956 0.565 -1.828
Br 0.412 -3.269 1.871
N 3.453 -0.365 -3.638
C -1.875 0.635 0.614
C -4.020 1.924 0.696
C 2.191 -1.058 1.840